# Reaction energies (computed, isolated molecules, 298.15 K, ±3 kJ/mol)

reaction: type; ΔH (kJ/mol)
O=[N+]([O-])COC=CC(Cl)Cl + hydrogen chloride (Cl) → O=[N+]([O-])COC=CCCl + chlorine (ClCl): reverse of the chlorination of a saturated carbon; 107.5
O=[N+]([O-])COC(Br)CCCl → O=[N+]([O-])COC=CCCl + hydrogen bromide (Br): reverse of the addition of hydrogen bromide to the C=C bond; 81.0
O=[N+]([O-])COCC(Br)c1ccc(C(F)(F)F)cc1 → O=[N+]([O-])COC=Cc1ccc(C(F)(F)F)cc1 + hydrogen bromide (Br): reverse of the addition of hydrogen bromide to the C=C bond; 54.9
O=[N+]([O-])COC(Br)C(Br)c1ccc(C(F)(F)F)cc1 → O=[N+]([O-])COC=Cc1ccc(C(F)(F)F)cc1 + bromine (BrBr): reverse of the addition of bromine to the C=C bond; 101.9
NCOC=Cc1ccco1 + 2 water (O) → O=[N+]([O-])COC=Cc1ccco1 + 3 hydrogen ([H][H]): reverse of the reduction of the nitro group with hydrogen; 465.6
O=[N+]([O-])COC(O)Cc1ccco1 → O=[N+]([O-])COC=Cc1ccco1 + water (O): reverse of the addition of water to the C=C bond; 69.6